## Bonds broken and formed, computed (gas phase, 298.15 K, bond dissociation enthalpies in kcal/mol, from a machine-learned potential, ±0.5 kcal/mol)

NC(CF)CC1CC1 + OO -> OC1CC1 + NC(CO)CF; broken C-C in NC(CF)CC1CC1 98.7, O-O in OO 50.1; formed C-O in OC1CC1 102.7, C-O in NC(CO)CF 96.1; ΔH 148.8 - 198.8 = -50.0 kcal/mol

NC(CF)Cc1ccccc1 + F -> Fc1ccccc1 + CC(N)CF; broken C-C in NC(CF)Cc1ccccc1 103.9, F-H in F 136.3; formed C-F in Fc1ccccc1 126.6, C-H in CC(N)CF 102.1; ΔH 240.2 - 228.7 = 11.5 kcal/mol

NC(CO)OC(F)(F)F + Br -> NBr + OCCOC(F)(F)F; broken N-C in NC(CO)OC(F)(F)F 94.9, Br-H in Br 87.2; formed N-Br in NBr 52.1, C-H in OCCOC(F)(F)F 100.9; ΔH 182.1 - 153.0 = 29.1 kcal/mol